Electron affinities of radicals (calculated, gas phase, 298.15 K, ±1.9 kJ/mol)

radical	anion	electron affinity (kJ/mol)
[CH2]C(=O)OCN=CC	[CH2-]C(=O)OCN=CC	195.9